**Computed reaction energies (isolated molecules, 298.15 K, machine-learned potential, ±0.5 kcal/mol)**

reaction,heat of reaction (kcal/mol),ΔG (kcal/mol)
CC(C)C(C)C#N + water (O) -> CC(C)C(C)C(N)=O,-16.1,-5.3
CC(C)C(C)C#N + methane (C) -> CC(C)C#N + propane (CCC),4.6,2.7
CC(C)C(C)C#N + methane (C) -> hydrogen cyanide (C#N) + CC(C)C(C)C,11.5,11.6
CC(C)C(C)C#N + chlorine (ClCl) -> CC(C)C(C)(Cl)C#N + hydrogen chloride (Cl),-26.4,-25.5
CC(C)CCC#N + methane (C) -> ethane (CC) + CCCCC#N,4.1,2.9
CC(C)CCC#N + methane (C) -> isobutane (CC(C)C) + CCC#N,2.8,1.4
CC(C)CCC#N + chlorine (ClCl) -> CC(CCl)CCC#N + hydrogen chloride (Cl),-29.2,-28.4
CC(C)CCC#N + chlorine (ClCl) -> CC(C)(Cl)CCC#N + hydrogen chloride (Cl),-32.7,-32.0
CC(Cl)C#N + methane (C) -> ethane (CC) + N#CCCl,6.1,5.1
CC(Cl)C#N + water (O) -> CC(O)C#N + hydrogen chloride (Cl),2.5,3.0
CC(Cl)C#N + chlorine (ClCl) -> N#CC(Cl)CCl + hydrogen chloride (Cl),-25.0,-24.6
CC(Cl)C#N + water (O) -> CC(Cl)C(N)=O,-22.6,-11.3
CC(S)C#N + water (O) -> CC(S)C(N)=O,-20.5,-9.2
CC(S)C#N + chlorine (ClCl) -> N#CC(S)CCl + hydrogen chloride (Cl),-26.0,-25.6
CC(S)C#N + methane (C) -> acetonitrile (CC#N) + CCS,-0.5,-1.7
CC(S)C#N + methane (C) -> ethane (CC) + N#CCS,4.7,3.8
CC([SiH3])C#N + chlorine (ClCl) -> N#CC([SiH3])CCl + hydrogen chloride (Cl),-26.3,-25.9
CC([SiH3])C#N + methane (C) -> hydrogen cyanide (C#N) + CC(C)[SiH3],10.8,10.5
CC([SiH3])C#N + chlorine (ClCl) -> CC([SiH3])(Cl)C#N + hydrogen chloride (Cl),-24.5,-23.7
CC([SiH3])C#N + methane (C) -> acetonitrile (CC#N) + CC[SiH3],2.3,1.1
CCC([SiH3])C#N + chlorine (ClCl) -> CC(Cl)C([SiH3])C#N + hydrogen chloride (Cl),-29.6,-28.8
CCC([SiH3])C#N + water (O) -> CCC([SiH3])C(N)=O,-17.3,-6.3
CCC([SiH3])C#N + methane (C) -> acetonitrile (CC#N) + CCC[SiH3],2.7,1.4
CCC([SiH3])C#N + chlorine (ClCl) -> N#CC([SiH3])CCCl + hydrogen chloride (Cl),-28.5,-27.9
CCCC(C#N)[N+](=O)[O-] + methane (C) -> CC(C#N)[N+](=O)[O-] + propane (CCC),3.9,2.3
CCCC(C#N)[N+](=O)[O-] + water (O) -> CCCC(C(N)=O)[N+](=O)[O-],-23.8,-12.3
CCCC(C#N)[N+](=O)[O-] + methane (C) -> acetonitrile (CC#N) + CCCC[N+](=O)[O-],-5.1,-6.4
CCCC(C#N)[N+](=O)[O-] + 3 hydrogen ([H][H]) -> CCCC(N)C#N + 2 water (O),-110.3,-106.9
COC(=O)CC(C)C#N + water (O) -> CC(C#N)CC(=O)O + methanol (CO),5.2,4.0
COC(=O)CC(C)C#N + water (O) -> COC(=O)CC(C)C(N)=O,-19.3,-7.4
COC(=O)CC(C)C#N + chlorine (ClCl) -> CC(C#N)CC(=O)OCCl + hydrogen chloride (Cl),-27.7,-26.9
COC(=O)CC(C)C#N + methane (C) -> ethane (CC) + COC(=O)CCC#N,3.9,2.6
COCC(C#N)CBr + water (O) -> COCC(CBr)C(N)=O,-20.3,-8.6
COCC(C#N)CBr + chlorine (ClCl) -> COCC(C#N)C(Cl)Br + hydrogen chloride (Cl),-25.0,-24.3
COCC(C#N)CBr -> C=C(C#N)COC + hydrogen bromide (Br),14.7,3.9
COCC(C#N)CBr + chlorine (ClCl) -> N#CC(CBr)COCCl + hydrogen chloride (Cl),-31.3,-30.4
COCC(C)C#N + methane (C) -> ethane (CC) + COCCC#N,4.0,3.1
COCC(C)C#N + chlorine (ClCl) -> COCC(C#N)CCl + hydrogen chloride (Cl),-26.6,-26.0
COCC(C)C#N + water (O) -> COCC(C)C(N)=O,-18.7,-7.0
COCC(C)C#N + chlorine (ClCl) -> COCC(C)(Cl)C#N + hydrogen chloride (Cl),-25.8,-25.1
COCCC(N)C#N + water (O) -> COCCC(N)C(N)=O,-20.9,-9.0
COCCC(N)C#N + chlorine (ClCl) -> COCC(Cl)C(N)C#N + hydrogen chloride (Cl),-29.3,-28.5
COCCC(N)C#N + methane (C) -> CCC(N)C#N + dimethyl ether (COC),6.2,4.5
COCCC(N)C#N + chlorine (ClCl) -> N#CC(N)CCOCCl + hydrogen chloride (Cl),-30.4,-29.1
CP(C)CCC#N + chlorine (ClCl) -> CP(C)CC(Cl)C#N + hydrogen chloride (Cl),-24.3,-23.2
CP(C)CCC#N + chlorine (ClCl) -> CP(CCl)CCC#N + hydrogen chloride (Cl),-27.2,-25.8
CP(C)CCC#N + water (O) -> CP(C)CCC(N)=O,-17.2,-5.6
CP(C)CCC#N + methane (C) -> acetonitrile (CC#N) + CCP(C)C,1.8,0.8